Computed forces (eV/Å, ±0.009) and positions (Å), distorted molecules. Atoms in the order of the SMILES, hydrogens last

# COCc1ccc(-c2ccc(C)cc2)s1

Energy above the relaxed shape: 2.110 eV

| atom | Fx (eV/Å) | Fy (eV/Å) | Fz (eV/Å) | x (Å) | y (Å) | z (Å) |
| --- | --- | --- | --- | --- | --- | --- |
| C1 | -3.578 | 1.691 | -1.027 | -3.167 | -2.720 | 2.579 |
| O2 | 0.161 | 1.877 | 0.739 | -2.999 | -1.597 | 3.365 |
| C3 | 3.698 | -0.036 | 0.062 | -3.378 | -0.382 | 2.686 |
| C4 | -4.665 | -0.506 | -0.271 | -2.416 | -0.133 | 1.453 |
| C5 | 3.106 | 0.616 | 0.915 | -2.845 | -0.051 | 0.121 |
| C6 | -1.511 | -0.708 | 2.909 | -1.711 | 0.257 | -0.761 |
| C7 | 0.071 | -0.629 | -0.035 | -0.539 | 0.362 | -0.046 |
| C8 | 1.599 | 1.418 | -1.501 | 0.807 | 0.528 | -0.572 |
| C9 | -0.355 | -1.343 | 2.233 | 0.909 | 1.285 | -1.834 |
| C10 | 1.716 | -0.683 | 0.758 | 2.138 | 1.506 | -2.386 |
| C11 | 1.628 | 1.493 | -3.564 | 3.303 | 0.986 | -1.712 |
| C12 | -3.799 | 5.149 | 0.076 | 4.757 | 1.217 | -2.373 |
| C13 | 3.128 | -0.903 | 3.018 | 3.192 | 0.239 | -0.602 |
| C14 | -3.838 | 2.819 | -5.091 | 2.025 | 0.078 | 0.065 |
| S15 | 2.927 | 0.667 | 0.321 | -0.821 | 0.052 | 1.631 |
| H16 | 0.105 | -1.655 | 0.937 | -2.968 | -3.545 | 3.174 |
| H17 | 1.302 | -0.141 | -1.500 | -2.571 | -2.687 | 1.726 |
| H18 | 1.606 | -0.860 | 0.661 | -4.267 | -2.656 | 2.178 |
| H19 | -0.590 | -1.038 | -0.887 | -3.225 | 0.452 | 3.436 |
| H20 | -1.497 | 0.193 | -0.252 | -4.345 | -0.495 | 2.286 |
| H21 | -1.263 | -0.101 | -0.560 | -3.844 | -0.191 | -0.147 |
| H22 | 0.129 | 0.230 | -1.655 | -1.823 | 0.249 | -1.793 |
| H23 | 0.044 | 0.115 | -0.180 | -0.014 | 1.645 | -2.261 |
| H24 | -0.188 | 0.075 | 0.063 | 2.291 | 2.035 | -3.318 |
| H25 | 1.829 | -2.356 | -0.016 | 5.351 | 0.415 | -2.198 |
| H26 | 0.619 | -1.176 | 1.222 | 4.568 | 1.571 | -3.444 |
| H27 | -0.777 | -1.833 | -0.481 | 5.236 | 2.179 | -1.909 |
| H28 | -1.458 | 0.599 | -1.506 | 4.127 | -0.133 | -0.014 |
| H29 | -0.146 | -2.977 | 4.612 | 1.850 | -0.464 | 0.850 |

# O=C(/C=C/[SiH3])CCF

Energy above the relaxed shape: 0.927 eV

| atom | Fx (eV/Å) | Fy (eV/Å) | Fz (eV/Å) | x (Å) | y (Å) | z (Å) |
| --- | --- | --- | --- | --- | --- | --- |
| O1 | 0.113 | -0.532 | -0.098 | 0.170 | 1.809 | 1.498 |
| C2 | -0.987 | 1.853 | -0.462 | 0.032 | 0.918 | 0.672 |
| C3 | 0.313 | 1.108 | 3.773 | 0.562 | -0.418 | 0.907 |
| C4 | 0.039 | -2.281 | -2.177 | 0.405 | -1.432 | 0.111 |
| Si5 | -1.575 | 0.030 | -3.979 | 1.058 | -3.149 | 0.549 |
| C6 | 4.802 | 0.801 | 0.002 | -0.692 | 1.269 | -0.662 |
| C7 | -3.814 | 0.258 | 1.844 | -0.994 | 2.731 | -0.737 |
| F8 | 0.452 | -0.151 | -0.158 | -1.651 | 3.009 | -1.937 |
| H9 | -0.349 | 0.213 | -2.065 | 0.936 | -0.538 | 2.002 |
| H10 | 0.288 | -0.102 | 0.824 | -0.034 | -1.269 | -0.901 |
| H11 | 0.182 | 0.085 | 0.338 | -0.072 | -4.102 | 0.369 |
| H12 | -0.119 | 0.175 | 0.547 | 2.027 | -3.549 | -0.534 |
| H13 | 1.241 | -0.033 | 2.870 | 1.588 | -3.105 | 1.784 |
| H14 | -1.520 | 0.081 | 0.584 | 0.150 | 1.045 | -1.418 |
| H15 | -2.001 | -1.701 | -0.509 | -1.538 | 0.733 | -0.861 |
| H16 | 2.197 | -0.290 | -1.475 | -1.838 | 2.969 | 0.082 |
| H17 | 0.737 | 0.487 | 0.143 | -0.166 | 3.383 | -0.637 |

# C=C[C@H](OC/C=C/C)C(C)(C)C

Energy above the relaxed shape: 4.686 eV

| atom | Fx (eV/Å) | Fy (eV/Å) | Fz (eV/Å) | x (Å) | y (Å) | z (Å) |
| --- | --- | --- | --- | --- | --- | --- |
| C1 | 3.529 | 1.875 | -0.720 | 0.849 | -2.155 | -1.445 |
| C2 | -12.517 | -5.053 | 3.319 | 1.542 | -0.970 | -1.107 |
| C3 | -0.870 | 1.577 | -0.634 | 0.687 | -0.134 | -0.103 |
| O4 | -0.600 | -2.077 | -1.299 | 0.532 | 1.303 | -0.656 |
| C5 | -0.729 | -4.348 | 2.226 | -0.435 | 1.331 | -1.783 |
| C6 | -1.278 | -7.480 | -5.725 | -1.811 | 1.277 | -1.150 |
| C7 | 1.702 | 3.270 | 1.691 | -2.686 | 0.141 | -1.534 |
| C8 | 3.077 | 6.722 | -4.101 | -4.178 | 0.000 | -0.930 |
| C9 | -4.270 | -2.355 | 2.987 | 1.422 | 0.132 | 1.208 |
| C10 | 4.244 | 2.730 | -0.056 | 2.678 | 0.743 | 1.004 |
| C11 | -2.206 | -2.800 | -3.055 | 0.537 | 1.047 | 2.120 |
| C12 | -0.311 | 1.273 | -4.240 | 1.482 | -1.272 | 2.092 |
| H13 | 1.177 | 0.013 | -0.612 | 1.245 | -2.929 | -2.068 |
| H14 | -1.517 | 0.910 | 1.267 | -0.091 | -2.563 | -1.217 |
| H15 | 7.438 | 2.211 | -2.433 | 2.392 | -0.683 | -1.354 |
| H16 | 2.836 | 0.738 | -0.805 | -0.435 | -0.554 | 0.115 |
| H17 | 0.623 | 2.257 | -1.182 | -0.242 | 2.137 | -2.381 |
| H18 | 0.378 | 2.019 | 1.378 | -0.391 | 0.351 | -2.464 |
| H19 | -1.283 | 3.073 | 3.189 | -2.139 | 1.867 | -0.435 |
| H20 | -0.672 | 1.378 | 1.232 | -2.311 | -0.647 | -2.285 |
| H21 | -0.599 | -0.980 | 0.808 | -4.760 | 0.193 | -1.844 |
| H22 | 0.240 | -0.217 | -0.569 | -4.368 | 0.826 | -0.216 |
| H23 | -0.946 | -5.800 | 2.672 | -4.159 | -0.802 | -0.407 |
| H24 | -0.220 | -1.071 | 0.974 | 2.611 | 1.725 | 0.427 |
| H25 | -0.304 | -0.390 | -1.689 | 3.147 | 0.980 | 2.032 |
| H26 | -0.121 | -0.092 | 0.729 | 3.382 | 0.173 | 0.366 |
| H27 | 1.055 | 0.283 | 2.478 | 0.935 | 1.147 | 3.054 |
| H28 | -0.308 | 1.701 | -0.419 | 0.422 | 1.950 | 1.612 |
| H29 | 1.373 | 0.925 | 0.244 | -0.492 | 0.531 | 2.162 |
| H30 | 0.875 | 0.146 | 0.083 | 0.445 | -1.669 | 2.154 |
| H31 | 0.562 | 0.033 | 1.021 | 1.923 | -1.075 | 3.028 |
| H32 | -0.359 | -0.471 | 1.241 | 2.108 | -1.854 | 1.377 |

# C=C/N=C/C=C\C1CC1

Energy above the relaxed shape: 5.864 eV

| atom | Fx (eV/Å) | Fy (eV/Å) | Fz (eV/Å) | x (Å) | y (Å) | z (Å) |
| --- | --- | --- | --- | --- | --- | --- |
| C1 | -1.186 | -2.868 | 1.634 | 3.483 | 0.353 | 1.124 |
| C2 | 8.228 | 5.193 | -0.052 | 2.547 | 1.032 | 0.422 |
| N3 | -6.130 | 2.109 | -4.346 | 1.341 | 0.745 | 0.257 |
| C4 | -4.649 | -14.202 | 6.103 | 0.689 | 1.696 | -0.638 |
| C5 | -2.377 | 0.429 | -1.091 | -0.674 | 1.452 | -0.936 |
| C6 | 4.360 | 3.731 | -0.520 | -1.590 | 0.363 | -0.741 |
| C7 | -7.528 | -1.160 | -2.855 | -1.089 | -0.724 | -0.013 |
| C8 | -3.561 | 3.618 | 12.445 | -2.170 | -1.576 | 0.598 |
| C9 | -0.865 | -1.389 | -10.174 | -1.744 | -2.075 | -0.497 |
| H10 | -0.191 | 0.657 | -0.663 | 4.497 | 0.562 | 1.439 |
| H11 | 0.564 | 1.199 | -0.631 | 3.093 | -0.616 | 1.586 |
| H12 | -1.830 | -3.007 | 1.064 | 3.102 | 2.179 | -0.059 |
| H13 | 5.053 | 9.922 | -2.201 | 1.052 | 2.503 | -0.788 |
| H14 | -0.038 | -0.524 | -0.126 | -1.100 | 2.336 | -1.434 |
| H15 | -0.195 | -0.180 | 0.498 | -2.519 | 0.396 | -1.292 |
| H16 | 6.354 | -0.224 | 2.136 | -0.231 | -0.928 | 0.333 |
| H17 | -1.106 | 0.982 | -2.332 | -1.809 | -2.035 | 1.648 |
| H18 | 0.908 | -1.301 | -0.328 | -3.113 | -0.969 | 0.736 |
| H19 | 1.116 | -2.348 | -0.785 | -0.962 | -2.729 | -0.409 |
| H20 | 3.075 | -0.636 | 2.226 | -2.573 | -2.004 | -1.439 |

# NC(=O)C/C(=N\O)Oc1ccccc1

Energy above the relaxed shape: 0.342 eV

| atom | Fx (eV/Å) | Fy (eV/Å) | Fz (eV/Å) | x (Å) | y (Å) | z (Å) |
| --- | --- | --- | --- | --- | --- | --- |
| N1 | 0.830 | 1.910 | -1.417 | 2.914 | -1.544 | 1.207 |
| C2 | 1.227 | 0.385 | 1.856 | 3.259 | -0.602 | 0.238 |
| O3 | -1.585 | -1.337 | -0.348 | 4.204 | 0.189 | 0.381 |
| C4 | -0.386 | -0.027 | -0.112 | 2.364 | -0.610 | -0.974 |
| C5 | 2.131 | 0.640 | -0.641 | 0.888 | -0.500 | -0.638 |
| N6 | -0.976 | -1.319 | 0.335 | 0.088 | -1.433 | -0.386 |
| O7 | 1.436 | 1.678 | -0.287 | 0.761 | -2.701 | -0.407 |
| O8 | -1.752 | -0.109 | 0.287 | 0.498 | 0.785 | -0.657 |
| C9 | 1.616 | 0.621 | 1.181 | -0.888 | 0.971 | -0.287 |
| C10 | 0.493 | -0.113 | 0.448 | -1.859 | 1.018 | -1.257 |
| C11 | -2.095 | -0.073 | -1.841 | -3.137 | 1.311 | -0.841 |
| C12 | -0.460 | 0.611 | 1.163 | -3.443 | 1.570 | 0.471 |
| C13 | 0.937 | -0.840 | -0.944 | -2.440 | 1.602 | 1.448 |
| C14 | -0.956 | 0.207 | -0.671 | -1.120 | 1.266 | 1.072 |
| H15 | -0.665 | -0.831 | 0.019 | 2.236 | -2.217 | 0.969 |
| H16 | 0.202 | -0.134 | 0.275 | 3.484 | -1.603 | 2.020 |
| H17 | 0.014 | -0.023 | -0.062 | 2.639 | 0.245 | -1.582 |
| H18 | -0.096 | 0.016 | -0.074 | 2.548 | -1.537 | -1.515 |
| H19 | -1.511 | -1.106 | 0.263 | 0.064 | -3.297 | -0.277 |
| H20 | 0.028 | -0.097 | -0.515 | -1.600 | 0.826 | -2.272 |
| H21 | 1.304 | -0.007 | 1.094 | -3.982 | 1.328 | -1.605 |
| H22 | 0.480 | -0.172 | -0.143 | -4.474 | 1.816 | 0.752 |
| H23 | -0.158 | 0.200 | 0.341 | -2.658 | 1.799 | 2.476 |
| H24 | -0.058 | -0.079 | -0.212 | -0.310 | 1.274 | 1.792 |

# CCCC(=S)OCC(N)=O

Energy above the relaxed shape: 2.261 eV

| atom | Fx (eV/Å) | Fy (eV/Å) | Fz (eV/Å) | x (Å) | y (Å) | z (Å) |
| --- | --- | --- | --- | --- | --- | --- |
| C1 | -1.432 | -5.451 | 1.666 | 0.369 | -2.031 | 0.694 |
| C2 | 1.854 | 2.960 | 1.069 | -1.167 | -2.246 | 0.341 |
| C3 | -0.601 | -7.770 | -2.138 | -1.533 | -0.914 | -0.636 |
| C4 | -1.203 | 5.930 | 5.047 | -1.298 | 0.238 | 0.011 |
| S5 | 2.021 | -1.087 | -2.522 | -2.343 | 0.850 | 1.305 |
| O6 | -1.695 | -1.525 | -0.399 | -0.153 | 0.867 | -0.334 |
| C7 | 2.168 | 3.539 | -0.079 | 0.128 | 2.062 | 0.270 |
| C8 | 2.524 | 2.799 | -0.654 | 1.551 | 2.472 | -0.258 |
| N9 | 0.171 | 2.063 | 0.955 | 2.203 | 1.573 | -1.108 |
| O10 | -2.496 | -3.872 | -0.574 | 2.122 | 3.590 | 0.022 |
| H11 | 0.446 | 0.441 | -0.395 | 0.981 | -2.194 | -0.169 |
| H12 | -0.673 | 1.546 | -1.934 | 0.677 | -2.921 | 1.465 |
| H13 | 0.232 | 2.334 | 0.546 | 0.606 | -1.253 | 1.328 |
| H14 | -0.239 | -0.076 | -0.130 | -1.292 | -3.155 | -0.226 |
| H15 | 0.563 | -0.024 | -1.518 | -1.780 | -2.206 | 1.300 |
| H16 | -0.341 | 1.092 | -0.104 | -2.544 | -1.241 | -0.858 |
| H17 | -0.132 | 0.398 | 0.366 | -0.923 | -1.097 | -1.538 |
| H18 | 0.808 | -1.843 | 0.192 | -0.565 | 2.964 | 0.050 |
| H19 | -0.520 | -0.322 | 0.207 | 0.286 | 2.015 | 1.343 |
| H20 | -1.314 | -0.557 | 0.781 | 3.068 | 1.910 | -1.579 |
| H21 | -0.138 | -0.573 | -0.382 | 1.736 | 0.742 | -1.369 |

# CC(=O)/C=C(\C1CC1)[N+](=O)[O-]

Energy above the relaxed shape: 0.533 eV

| atom | Fx (eV/Å) | Fy (eV/Å) | Fz (eV/Å) | x (Å) | y (Å) | z (Å) |
| --- | --- | --- | --- | --- | --- | --- |
| C1 | 0.377 | -1.794 | 0.631 | -0.993 | -0.631 | 2.858 |
| C2 | -1.067 | -0.600 | -2.487 | -1.090 | -0.128 | 1.485 |
| O3 | 1.028 | 0.398 | 1.107 | -2.047 | -0.382 | 0.743 |
| C4 | -0.585 | 0.263 | 2.547 | 0.072 | 0.648 | 0.982 |
| C5 | -0.125 | 0.222 | -1.353 | 0.415 | 0.844 | -0.262 |
| C6 | -0.024 | 2.143 | 0.332 | -0.156 | 0.250 | -1.488 |
| C7 | -1.590 | -4.492 | 1.766 | -0.331 | -1.164 | -1.578 |
| C8 | 0.243 | 1.334 | -3.450 | 0.758 | -0.599 | -2.329 |
| N9 | 1.798 | 0.876 | -2.625 | 1.501 | 1.806 | -0.459 |
| O10 | -0.870 | -0.819 | 1.691 | 1.600 | 2.340 | -1.598 |
| O11 | -0.519 | -0.111 | 0.579 | 2.356 | 1.975 | 0.396 |
| H12 | 0.017 | 0.901 | 0.642 | -0.981 | 0.147 | 3.578 |
| H13 | 0.061 | 0.200 | -0.095 | -1.821 | -1.307 | 3.076 |
| H14 | -0.537 | 0.451 | -0.232 | -0.047 | -1.204 | 3.007 |
| H15 | 0.197 | -0.031 | -0.396 | 0.609 | 1.153 | 1.785 |
| H16 | 0.554 | 0.020 | 0.006 | -0.936 | 0.840 | -1.972 |
| H17 | 0.766 | 0.702 | 0.001 | -1.238 | -1.613 | -2.030 |
| H18 | -0.196 | 0.725 | -0.458 | -0.039 | -1.812 | -0.724 |
| H19 | 0.271 | -0.243 | 1.418 | 0.617 | -0.457 | -3.441 |
| H20 | 0.199 | -0.146 | 0.375 | 1.787 | -0.711 | -2.056 |